Bonds broken and formed, calculated (gas phase, 298.15 K, bond dissociation enthalpies in kcal/mol, ±0.5 kcal/mol)

CC1NC1CC(=O)O + ClCl → O=C(O)CC1NC1Cl + CCl: ΔH -18.0 kcal/mol
  broken: C-C in CC1NC1CC(=O)O 96.8, Cl-Cl in ClCl 57.8
  formed: C-Cl in O=C(O)CC1NC1Cl 89.0, C-Cl in CCl 83.6

CCC1NC1N(C)C + F → CF + CC1NC1N(C)C: ΔH 14.2 kcal/mol
  broken: C-C in CCC1NC1N(C)C 86.9, F-H in F 136.3
  formed: C-F in CF 110.3, C-H in CC1NC1N(C)C 98.7